# Calculated bond lengths and angles of C=CCOC/C=C/CC#N (isolated molecules, atoms numbered as in the SMILES, hydrogens last)

bond,length (Å)
C1=C2,1.331
C2-C3,1.497
C3-O4,1.418
O4-C5,1.409
C5-C6,1.491
C6=C7,1.329
C7-C8,1.505
C8-C9,1.462
C9#N10,1.156
C1-H11,1.080
C1-H12,1.083
C2-H13,1.084
C3-H14,1.089
C3-H15,1.096
C5-H16,1.099
C5-H17,1.096
C6-H18,1.085
C7-H19,1.081
C8-H20,1.091
C8-H21,1.091

angle,value (degrees)
C1-C2-C3,123.7
C2-C3-O4,112.6
C3-O4-C5,112.3
O4-C5-C6,110.4
C5-C6-C7,124.1
C6-C7-C8,124.8
C7-C8-C9,113.4
C8-C9-N10,178.6